Electron affinities of radicals, calculated (gas phase, 298.15 K, from a machine-learned potential, ±0.5 kcal/mol):

radical	anion	electron affinity (kcal/mol)
O=C([CH]c1ccccc1)OCF	O=C([CH-]c1ccccc1)OCF	53.0